Calculated positions (bohr), relaxed molecules. Atoms in the order of the SMILES, hydrogens last

C=CO[C@@H](Br)/C=C\CN:

Bonds of each atom but hydrogen, with their lengths:
C1: C2 2.513, H10 2.038, H11 2.037
C2: C1 2.513, O3 2.583, H12 2.040
O3: C2 2.583, C4 2.612
C4: O3 2.612, Br5 3.798, C6 2.804, H13 2.045
Br5: C4 3.798
C6: C4 2.804, C7 2.524, H14 2.044
C7: C6 2.524, C8 2.834, H15 2.048
C8: C7 2.834, N9 2.757, H16 2.065, H17 2.073
N9: C8 2.757, H18 1.911, H19 1.914

Double bonds: C1=C2, C6=C7

C4 [C@@H]: H13, Br5, C6 clockwise seen from O3
C6=C7 Z: C4 and C8 on the same side

Positions:
C1 2.255 -4.303 3.388
C2 -0.145 -4.699 2.755
O3 -1.525 -3.480 0.944
C4 -0.400 -1.475 -0.295
Br5 2.020 -2.767 -2.921
C6 -2.414 -0.030 -1.606
C7 -2.508 2.460 -2.005
C8 -0.641 4.496 -1.370
N9 1.838 3.565 -0.602
H10 3.462 -2.949 2.459
H11 3.044 -5.430 4.890
H12 -1.306 -6.109 3.663
H13 0.793 -0.343 0.921
H14 -3.959 -1.194 -2.267
H15 -4.180 3.156 -2.961
H16 -1.415 5.611 0.186
H17 -0.563 5.773 -3.001
H18 2.953 5.035 -0.106
H19 2.695 2.686 -2.070

O=CC(=O)CC(=O)[N+](=O)[O-]:

Bonds of each atom but hydrogen, with their lengths:
O1: C2 2.279
C2: O1 2.279, C3 2.873, H11 2.075
C3: C2 2.873, O4 2.276, C5 2.867
O4: C3 2.276
C5: C3 2.867, C6 2.834, H12 2.060, H13 2.059
C6: C5 2.834, O7 2.225, N8 2.947
O7: C6 2.225
N8: C6 2.947, O9 2.320, O10 2.279
O9: N8 2.320
O10: N8 2.279

Double bonds: O1=C2, C3=O4, C6=O7, N8=O9

Positions:
O1 -1.504 -2.033 2.653
C2 -0.946 -3.178 0.763
C3 -0.546 -1.807 -1.730
O4 -0.151 -3.001 -3.627
C5 -0.877 1.041 -1.724
C6 -0.279 2.406 0.686
O7 -1.425 4.004 1.727
N8 2.371 1.693 1.761
O9 3.512 0.046 0.591
O10 3.089 2.804 3.617
H11 -0.729 -5.240 0.684
H12 -2.837 1.487 -2.174
H13 0.323 1.779 -3.226

CC(C)[C@@H]1C(=O)N[C@H]1[SiH3]:

Bonds of each atom but hydrogen, with their lengths:
C1: C2 2.881, H10 2.063, H11 2.060, H12 2.055
C2: C1 2.881, C3 2.879, C4 2.869, H13 2.071
C3: C2 2.879, H14 2.062, H15 2.061, H16 2.060
C4: C2 2.869, C5 2.911, C8 2.954, H17 2.065
C5: C4 2.911, O6 2.273, N7 2.584
O6: C5 2.273
N7: C5 2.584, C8 2.789, H18 1.902
C8: C4 2.954, N7 2.789, Si9 3.550, H19 2.067
Si9: C8 3.550, H20 2.792, H21 2.790, H22 2.788

Double bond: C5=O6

Positions:
C1 3.357 -0.455 3.390
C2 0.678 -0.197 2.363
C3 -0.877 -2.556 2.914
C4 0.737 0.326 -0.457
C5 1.748 2.933 -1.268
O6 3.711 4.059 -1.050
N7 -0.508 3.547 -2.368
C8 -1.800 1.162 -1.718
Si9 -2.902 -0.749 -4.500
H10 4.285 -2.095 2.550
H11 3.325 -0.724 5.432
H12 4.484 1.207 2.955
H13 -0.227 1.425 3.278
H14 -0.020 -4.203 2.016
H15 -0.969 -2.916 4.941
H16 -2.806 -2.385 2.212
H17 1.696 -1.206 -1.456
H18 -1.093 5.133 -3.239
H19 -3.286 1.441 -0.309
H20 -4.846 0.660 -5.925
H21 -3.983 -3.161 -3.607
H22 -0.710 -1.239 -6.151

CP(C)C#CCC=O:

Bonds of each atom but hydrogen, with their lengths:
C1: P2 3.471, H9 2.056, H10 2.059, H11 2.059
P2: C1 3.471, C3 3.472, C4 3.343
C3: P2 3.472, H12 2.058, H13 2.055, H14 2.057
C4: P2 3.343, C5 2.294
C5: C4 2.294, C6 2.754
C6: C5 2.754, C7 2.866, H15 2.068, H16 2.057
C7: C6 2.866, O8 2.276, H17 2.084
O8: C7 2.276

Double bond: C7=O8
Triple bond: C4#C5

Positions:
C1 3.322 3.909 -0.760
P2 0.837 2.244 -2.521
C3 2.763 -0.174 -4.102
C4 -0.432 0.386 -0.049
C5 -1.438 -0.851 1.600
C6 -2.762 -2.328 3.511
C7 -5.499 -2.758 2.779
O8 -6.563 -4.752 3.045
H9 2.457 5.249 0.537
H10 4.520 2.609 0.296
H11 4.473 4.961 -2.105
H12 3.895 0.746 -5.554
H13 1.527 -1.540 -5.013
H14 4.004 -1.150 -2.783
H15 -2.758 -1.294 5.302
H16 -1.869 -4.152 3.835
H17 -6.479 -1.099 1.985